**Bond dissociation enthalpy by substituent (computed, gas phase, 298.15 K, ±0.6 kcal/mol)**

substituent: molecule | product | bond dissociation enthalpy (kcal/mol)
- dimethylphosphino: COCC(O)(O)P(C)C | CO[CH]C(O)(O)P(C)C + [H] | 95.1
- H: COCC(O)O | CO[CH]C(O)O + [H] | 97.1
- isopropenyl: C=C(C)C(O)(O)COC | C=C(C)C(O)(O)[CH]OC + [H] | 97.4
- methylthio: COCC(O)(O)SC | CO[CH]C(O)(O)SC + [H] | 97.4
- trifluoromethoxy: COCC(O)(O)OC(F)(F)F | CO[CH]C(O)(O)OC(F)(F)F + [H] | 98.0
- 2-hydroxyethyl: COCC(O)(O)CCO | CO[CH]C(O)(O)CCO + [H] | 98.0
- methyl: COCC(C)(O)O | CO[CH]C(C)(O)O + [H] | 98.0

- phenyl: CC(CCc1ccccc1)Cc1ccccc1 | [CH2]C(C)Cc1ccccc1 + [CH2]c1ccccc1 | 77.9
- ethynyl: C#CCCC(C)Cc1ccccc1 | C#C[CH2] + [CH2]C(C)Cc1ccccc1 | 78.8
- dimethylamino: CC(CCN(C)C)Cc1ccccc1 | [CH2]C(C)Cc1ccccc1 + [CH2]N(C)C | 80.7
- amino: CC(CCN)Cc1ccccc1 | [CH2]C(C)Cc1ccccc1 + [CH2]N | 81.8
- methylthio: CSCCC(C)Cc1ccccc1 | [CH2]SC + [CH2]C(C)Cc1ccccc1 | 82.6
- mercapto: CC(CCS)Cc1ccccc1 | [CH2]C(C)Cc1ccccc1 + [CH2]S | 83.2
- cyano: CC(CCC#N)Cc1ccccc1 | [CH2]C(C)Cc1ccccc1 + [CH2]C#N | 83.7
- acetamido: CC(=O)NCCC(C)Cc1ccccc1 | [CH2]NC(C)=O + [CH2]C(C)Cc1ccccc1 | 85.0
- cyclopropyl: CC(CCC1CC1)Cc1ccccc1 | [CH2]C(C)Cc1ccccc1 + [CH2]C1CC1 | 86.0
- carboxy: CC(CCC(=O)O)Cc1ccccc1 | [CH2]C(C)Cc1ccccc1 + [CH2]C(=O)O | 86.1
- methoxycarbonyl: COC(=O)CCC(C)Cc1ccccc1 | [CH2]C(=O)OC + [CH2]C(C)Cc1ccccc1 | 86.1
- hydroxy: CC(CCO)Cc1ccccc1 | [CH2]C(C)Cc1ccccc1 + [CH2]O | 86.1
- carbamoyl: CC(CCC(N)=O)Cc1ccccc1 | [CH2]C(C)Cc1ccccc1 + [CH2]C(N)=O | 87.3
- tert-butyl: CC(CCC(C)(C)C)Cc1ccccc1 | [CH2]C(C)Cc1ccccc1 + [CH2]C(C)(C)C | 88.5
- chloro: CC(CCCl)Cc1ccccc1 | [CH2]C(C)Cc1ccccc1 + [CH2]Cl | 88.8
- isopropyl: CC(C)CCC(C)Cc1ccccc1 | [CH2]C(C)C + [CH2]C(C)Cc1ccccc1 | 89.0
- hydroxymethyl: CC(CCCO)Cc1ccccc1 | [CH2]C(C)Cc1ccccc1 + [CH2]CO | 89.0
- nitro: CC(CC[N+](=O)[O-])Cc1ccccc1 | [CH2]C(C)Cc1ccccc1 + [CH2][N+](=O)[O-] | 91.4
- fluoro: CC(CCF)Cc1ccccc1 | [CH2]C(C)Cc1ccccc1 + [CH2]F | 91.7
- methylsulfonyl: CC(CCS(C)(=O)=O)Cc1ccccc1 | [CH2]C(C)Cc1ccccc1 + [CH2]S(C)(=O)=O | 93.4

- vinyl: C=CCNC(=O)NCC(F)(F)F | C=C[CH]NC(=O)NCC(F)(F)F + [H] | 79.7
- acetyl: CC(=O)CNC(=O)NCC(F)(F)F | CC(=O)[CH]NC(=O)NCC(F)(F)F + [H] | 81.0
- ethynyl: C#CCNC(=O)NCC(F)(F)F | C#C[CH]NC(=O)NCC(F)(F)F + [H] | 82.4
- carboxy: O=C(O)CNC(=O)NCC(F)(F)F | O=C(O)[CH]NC(=O)NCC(F)(F)F + [H] | 83.6
- methoxycarbonyl: COC(=O)CNC(=O)NCC(F)(F)F | COC(=O)[CH]NC(=O)NCC(F)(F)F + [H] | 83.9
- carbamoyl: NC(=O)CNC(=O)NCC(F)(F)F | NC(=O)[CH]NC(=O)NCC(F)(F)F + [H] | 84.4
- cyano: N#CCNC(=O)NCC(F)(F)F | N#C[CH]NC(=O)NCC(F)(F)F + [H] | 85.1
- dimethylamino: CN(C)CNC(=O)NCC(F)(F)F | CN(C)[CH]NC(=O)NCC(F)(F)F + [H] | 92.3
- amino: NCNC(=O)NCC(F)(F)F | N[CH]NC(=O)NCC(F)(F)F + [H] | 92.9
- mercapto: O=C(NCS)NCC(F)(F)F | O=C(N[CH]S)NCC(F)(F)F + [H] | 93.1
- acetamido: CC(=O)NCNC(=O)NCC(F)(F)F | CC(=O)N[CH]NC(=O)NCC(F)(F)F + [H] | 93.5
- methylsulfonyl: CS(=O)(=O)CNC(=O)NCC(F)(F)F | CS(=O)(=O)[CH]NC(=O)NCC(F)(F)F + [H] | 93.9
- isopropyl: CC(C)CNC(=O)NCC(F)(F)F | CC(C)[CH]NC(=O)NCC(F)(F)F + [H] | 94.1
- H: CNC(=O)NCC(F)(F)F | [CH2]NC(=O)NCC(F)(F)F + [H] | 94.2
- trifluoromethyl: O=C(NCC(F)(F)F)NCC(F)(F)F | O=C(N[CH]C(F)(F)F)NCC(F)(F)F + [H] | 95.2
- chloro: O=C(NCCl)NCC(F)(F)F | O=C(N[CH]Cl)NCC(F)(F)F + [H] | 96.2
- hydroxy: O=C(NCO)NCC(F)(F)F | O=C(N[CH]O)NCC(F)(F)F + [H] | 96.7
- bromo: O=C(NCBr)NCC(F)(F)F | O=C(N[CH]Br)NCC(F)(F)F + [H] | 96.9
- methoxy: COCNC(=O)NCC(F)(F)F | CO[CH]NC(=O)NCC(F)(F)F + [H] | 97.0
- fluoro: O=C(NCF)NCC(F)(F)F | O=C(N[CH]F)NCC(F)(F)F + [H] | 99.0